# Computed heats of reaction (gas phase, 298.15 K, from a machine-learned potential, ±1 kcal/mol)

reaction	type	heat of reaction (kcal/mol)
C#Cc1cccc2cc(-c3ccccc3)[nH]c12 + ClCl (chlorine) ⇌ C#Cc1c(Cl)ccc2cc(-c3ccccc3)[nH]c12 + Cl (hydrogen chloride)	chlorination of the aromatic ring	-28.5